**Bonds broken and formed, computed (gas phase, 298.15 K, bond dissociation enthalpies in kJ/mol, ±2 kJ/mol)**

CC(=O)CCCC(=O)O + hydrogen bromide, Br -> CC(=O)CBr + propionic acid, CCC(=O)O: ΔH 32.7 kJ/mol
  broken: C-C in CC(=O)CCCC(=O)O 355.9, Br-H in hydrogen bromide, Br 364.7
  formed: C-Br in CC(=O)CBr 261.6, C-H in propionic acid, CCC(=O)O 426.3